# Computed conformers (isolated molecules, atoms numbered as in the SMILES, hydrogens last, machine-learned potential, ±0.4 kJ/mol)

## O=Cc1ccsn1

conformer: shape, relative energy (kJ/mol)
1: O1-C2-C3-C4 0°, 0.0
2: O1-C2-C3-C4 -179°, 17.6

## O=Cc1cn[nH]n1

1: O1-C2-C3-C4 -1°, 0.0
2: O1-C2-C3-C4 180°, 12.9

## O=Cc1cnc(CO)cc1Oc1ccc(CO)c(B(O)O)c1

1: O1-C2-C3-C4 2°; N5-C6-C7-O8 -167°; C6-C7-O8-H27 75°; C9-C10-O11-C12 15°; C10-O11-C12-C13 -115°; hydrogen bond O20-H···O17 1.79 Å, 0.0
2: O1-C2-C3-C4 8°; N5-C6-C7-O8 -7°; C6-C7-O8-H27 8°; C9-C10-O11-C12 -116°; C10-O11-C12-C13 20°; hydrogen bond O8-H···N5 2.00 Å; hydrogen bond O20-H···O17 1.78 Å, 0.8
3: O1-C2-C3-C4 -15°; N5-C6-C7-O8 1°; C6-C7-O8-H27 -1°; C9-C10-O11-C12 122°; C10-O11-C12-C13 161°; hydrogen bond O8-H···N5 1.99 Å; hydrogen bond O20-H···O17 1.84 Å, 15.1
4: O1-C2-C3-C4 1°; N5-C6-C7-O8 -6°; C6-C7-O8-H27 6°; C9-C10-O11-C12 7°; C10-O11-C12-C13 -107°; hydrogen bond O8-H···N5 1.98 Å, 24.5
5: O1-C2-C3-C4 168°; N5-C6-C7-O8 6°; C6-C7-O8-H27 -6°; C9-C10-O11-C12 124°; C10-O11-C12-C13 156°; hydrogen bond O8-H···N5 1.99 Å; hydrogen bond O17-H···O20 2.05 Å, 30.2

## O=Cc1cnc(COB(O)O)c(F)n1

1: O1-C2-C3-C4 0°; N5-C6-C7-O8 -11°; C6-C7-O8-B9 74°; C7-O8-B9-O10 14°; O8-B9-O10-H19 180°, 0.0
2: O1-C2-C3-C4 0°; N5-C6-C7-O8 82°; C6-C7-O8-B9 -81°; C7-O8-B9-O10 -166°; O8-B9-O10-H19 -176°; hydrogen bond O11-H···N5 2.00 Å, 6.7
3: O1-C2-C3-C4 180°; N5-C6-C7-O8 -84°; C6-C7-O8-B9 81°; C7-O8-B9-O10 168°; O8-B9-O10-H19 -4°; hydrogen bond O11-H···N5 2.02 Å, 22.1
4: O1-C2-C3-C4 0°; N5-C6-C7-O8 107°; C6-C7-O8-B9 -115°; C7-O8-B9-O10 176°; O8-B9-O10-H19 179°, 24.0
5: O1-C2-C3-C4 0°; N5-C6-C7-O8 -90°; C6-C7-O8-B9 120°; C7-O8-B9-O10 -176°; O8-B9-O10-H19 -179°, 24.3

## O=Cc1cnc(NC(=O)c2ccnnn2)nc1

1: O1-C2-C3-C4 180°; N5-C6-N7-C8 -1°; C6-N7-C8-O9 0°; N7-C8-C10-C11 180°, 0.0
2: O1-C2-C3-C4 -179°; N5-C6-N7-C8 -16°; C6-N7-C8-O9 160°; N7-C8-C10-C11 146°, 14.3
3: O1-C2-C3-C4 -178°; N5-C6-N7-C8 -167°; C6-N7-C8-O9 -160°; N7-C8-C10-C11 -145°, 14.7

## O=Cc1cnc(OC(F)(F)F)cn1

1: O1-C2-C3-C4 0°; N5-C6-O7-C8 1°; C6-O7-C8-F9 61°, 0.0
2: O1-C2-C3-C4 0°; N5-C6-O7-C8 -179°; C6-O7-C8-F9 -61°, 7.3
3: O1-C2-C3-C4 179°; N5-C6-O7-C8 0°; C6-O7-C8-F9 61°, 14.7